## Calculated torsional profiles (gas phase, the rest relaxed at each angle, atoms numbered as in the SMILES, hydrogens last, ±0.004 eV)

### O=C(Cl)CBr

{"o1_c2_c4_br5_angle_degrees": 0, "torsional_energy_ev": 0.000}
{"o1_c2_c4_br5_angle_degrees": 30, "torsional_energy_ev": 0.037}
{"o1_c2_c4_br5_angle_degrees": 60, "torsional_energy_ev": 0.076}
{"o1_c2_c4_br5_angle_degrees": 90, "torsional_energy_ev": 0.033}
{"o1_c2_c4_br5_angle_degrees": 120, "torsional_energy_ev": 0.027}
{"o1_c2_c4_br5_angle_degrees": 150, "torsional_energy_ev": 0.078}
{"o1_c2_c4_br5_angle_degrees": 180, "torsional_energy_ev": 0.115}
{"o1_c2_c4_br5_angle_degrees": 210, "torsional_energy_ev": 0.078}
{"o1_c2_c4_br5_angle_degrees": 240, "torsional_energy_ev": 0.027}
{"o1_c2_c4_br5_angle_degrees": 270, "torsional_energy_ev": 0.033}
{"o1_c2_c4_br5_angle_degrees": 300, "torsional_energy_ev": 0.076}
{"o1_c2_c4_br5_angle_degrees": 330, "torsional_energy_ev": 0.037}

### C=C/C=N/CCl

{"c1_c2_c3_n4_angle_degrees": 0, "torsional_energy_ev": 0.112}
{"c1_c2_c3_n4_angle_degrees": 30, "torsional_energy_ev": 0.129}
{"c1_c2_c3_n4_angle_degrees": 60, "torsional_energy_ev": 0.218}
{"c1_c2_c3_n4_angle_degrees": 90, "torsional_energy_ev": 0.316}
{"c1_c2_c3_n4_angle_degrees": 120, "torsional_energy_ev": 0.239}
{"c1_c2_c3_n4_angle_degrees": 150, "torsional_energy_ev": 0.069}
{"c1_c2_c3_n4_angle_degrees": 180, "torsional_energy_ev": 0.000}
{"c1_c2_c3_n4_angle_degrees": 210, "torsional_energy_ev": 0.069}
{"c1_c2_c3_n4_angle_degrees": 240, "torsional_energy_ev": 0.239}
{"c1_c2_c3_n4_angle_degrees": 270, "torsional_energy_ev": 0.316}
{"c1_c2_c3_n4_angle_degrees": 300, "torsional_energy_ev": 0.218}
{"c1_c2_c3_n4_angle_degrees": 330, "torsional_energy_ev": 0.129}

### N#C[C@@H](O)Cl

{"c2_c3_o4_h7_angle_degrees": 0, "torsional_energy_ev": 0.113}
{"c2_c3_o4_h7_angle_degrees": 30, "torsional_energy_ev": 0.031}
{"c2_c3_o4_h7_angle_degrees": 60, "torsional_energy_ev": 0.000}
{"c2_c3_o4_h7_angle_degrees": 90, "torsional_energy_ev": 0.055}
{"c2_c3_o4_h7_angle_degrees": 120, "torsional_energy_ev": 0.118}
{"c2_c3_o4_h7_angle_degrees": 150, "torsional_energy_ev": 0.095}
{"c2_c3_o4_h7_angle_degrees": 180, "torsional_energy_ev": 0.054}
{"c2_c3_o4_h7_angle_degrees": 210, "torsional_energy_ev": 0.080}
{"c2_c3_o4_h7_angle_degrees": 240, "torsional_energy_ev": 0.141}
{"c2_c3_o4_h7_angle_degrees": 270, "torsional_energy_ev": 0.164}
{"c2_c3_o4_h7_angle_degrees": 300, "torsional_energy_ev": 0.159}
{"c2_c3_o4_h7_angle_degrees": 330, "torsional_energy_ev": 0.155}

### CC[C@@H](C)c1ccco1

{"c2_c3_c5_c6_angle_degrees": 0, "torsional_energy_ev": 0.044}
{"c2_c3_c5_c6_angle_degrees": 30, "torsional_energy_ev": 0.130}
{"c2_c3_c5_c6_angle_degrees": 60, "torsional_energy_ev": 0.125}
{"c2_c3_c5_c6_angle_degrees": 90, "torsional_energy_ev": 0.035}
{"c2_c3_c5_c6_angle_degrees": 120, "torsional_energy_ev": 0.000}
{"c2_c3_c5_c6_angle_degrees": 150, "torsional_energy_ev": 0.038}
{"c2_c3_c5_c6_angle_degrees": 180, "torsional_energy_ev": 0.116}
{"c2_c3_c5_c6_angle_degrees": 210, "torsional_energy_ev": 0.110}
{"c2_c3_c5_c6_angle_degrees": 240, "torsional_energy_ev": 0.058}
{"c2_c3_c5_c6_angle_degrees": 270, "torsional_energy_ev": 0.032}
{"c2_c3_c5_c6_angle_degrees": 300, "torsional_energy_ev": 0.048}
{"c2_c3_c5_c6_angle_degrees": 330, "torsional_energy_ev": 0.032}

### C[Si](C)(C)c1cccnc1

{"c1_si2_c5_c6_angle_degrees": 0, "torsional_energy_ev": 0.001}
{"c1_si2_c5_c6_angle_degrees": 30, "torsional_energy_ev": 0.006}
{"c1_si2_c5_c6_angle_degrees": 60, "torsional_energy_ev": 0.000}
{"c1_si2_c5_c6_angle_degrees": 90, "torsional_energy_ev": 0.006}
{"c1_si2_c5_c6_angle_degrees": 120, "torsional_energy_ev": 0.001}
{"c1_si2_c5_c6_angle_degrees": 150, "torsional_energy_ev": 0.006}
{"c1_si2_c5_c6_angle_degrees": 180, "torsional_energy_ev": 0.000}
{"c1_si2_c5_c6_angle_degrees": 210, "torsional_energy_ev": 0.006}
{"c1_si2_c5_c6_angle_degrees": 240, "torsional_energy_ev": 0.001}
{"c1_si2_c5_c6_angle_degrees": 270, "torsional_energy_ev": 0.006}
{"c1_si2_c5_c6_angle_degrees": 300, "torsional_energy_ev": 0.000}
{"c1_si2_c5_c6_angle_degrees": 330, "torsional_energy_ev": 0.006}